# Calculated molecules in contact (gas phase, best geometry found, against the relaxed molecules far apart, ±0.4 kJ/mol)

pair                                     interaction energy (kJ/mol)  closest contact
chloride, [Cl-] with nitrogen, N#N       -9.8                         Cl···N 3.57 Å
CC[C@@H](N)Cl with formaldehyde, C=O     -22.1                        H···O 2.13 Å
[C-]#[N+]CC1CC1 with toluene, Cc1ccccc1  -24.6                        H···H 2.60 Å
CO[C@@](C)(O)Br with ethane, CC          -11.0                        H···H 2.10 Å

3
[Cl-] and N#N, interaction energy -9.8 kJ/mol
Cl -0.4238 1.5591 -1.7134
N 0.4372 -0.3807 1.1586
N -0.0134 -1.1784 0.5548

17
CC[C@@H](N)Cl and C=O, interaction energy -22.1 kJ/mol
C 1.3428 0.3057 -0.8357
C 0.1005 0.3353 -1.7118
C -1.1961 0.0666 -0.9757
N -1.2073 -1.1540 -0.2868
Cl -1.5247 1.5482 0.1474
H 1.2769 1.0543 -0.0476
H 2.2259 0.5236 -1.4332
H 1.4878 -0.6697 -0.3743
H 0.1731 -0.4323 -2.4848
H 0.0146 1.2995 -2.2103
H -2.0459 0.1258 -1.6470
H -2.1075 -1.3580 0.1184
H -0.4960 -1.2224 0.4314
C 0.4862 -0.0897 2.8353
O 0.5926 -1.1465 2.2583
H -0.0953 0.7387 2.4090
H 0.9723 0.0749 3.8073